**Bond strengths of NC1C=CCCC1c1ccc(C(F)(F)F)cc1 (computed, isolated molecules, 298.15 K, machine-learned potential, ±0.6 kcal/mol)**

bond: radicals formed; bond dissociation enthalpy (kcal/mol)
C-F: NC1C=CCCC1c1ccc([C](F)F)cc1 + [F]; 119.5
C-H: NC1C=CCCC1c1c[c]c(C(F)(F)F)cc1 + [H]; 113.9
C-H: NC1C=CCCC1c1[c]cc(C(F)(F)F)cc1 + [H]; 112.6
C-C: NC1C=CCCC1c1cc[c]cc1 + F[C](F)F; 111.0
C-H: NC1[C]=CCCC1c1ccc(C(F)(F)F)cc1 + [H]; 110.3
C-H: NC1C=[C]CCC1c1ccc(C(F)(F)F)cc1 + [H]; 109.6
C-C: NC1[CH]CCC=C1 + FC(F)(F)c1cc[c]cc1; 103.7
N-H: [NH]C1C=CCCC1c1ccc(C(F)(F)F)cc1 + [H]; 100.9
C-H: NC1C=CC[CH]C1c1ccc(C(F)(F)F)cc1 + [H]; 98.4
C-H: NC1C=CCC[C]1c1ccc(C(F)(F)F)cc1 + [H]; 88.8
C-H: NC1C=C[CH]CC1c1ccc(C(F)(F)F)cc1 + [H]; 83.9
C-H: N[C]1C=CCCC1c1ccc(C(F)(F)F)cc1 + [H]; 77.2
C-N: [NH2] + FC(F)(F)c1ccc(C2[CH]C=CCC2)cc1; 71.3